## Geometry, computed (gas phase, Å, at the energy minimum)

### CC(=O)c1cc(N(C)C)cc2cc(S(N)(=O)=O)ccc12, C14H16N2O3S

Rotational constants (GHz): 0.497, 0.178, 0.136

36
CC(=O)c1cc(N(C)C)cc2cc(S(N)(=O)=O)ccc12 C14H16N2O3S
O -2.949 2.056 1.210
H 2.540 3.635 0.297
C -1.670 3.848 0.351
H 4.038 3.221 -0.510
H -1.458 -5.481 1.541
H -1.253 3.978 -0.645
H -3.037 -5.530 0.957
H 3.762 0.369 -1.556
H 2.130 -1.002 -0.386
C 1.329 -0.309 -0.175
H 0.617 2.941 0.337
H 2.520 3.192 -1.421
C 0.022 -0.835 -0.073
O -0.405 -5.049 -0.714
C 0.453 1.882 0.223
C 2.981 2.978 -0.450
C -1.092 0.002 0.197
H -3.238 0.049 0.450
H -2.619 4.368 0.434
S -1.681 -4.471 -0.433
C 3.912 0.714 -0.526
C -2.564 -1.924 0.060
C -0.832 1.401 0.349
C -2.388 -0.580 0.250
H 3.990 -0.158 0.121
C 1.573 1.043 -0.020
C -1.444 -2.747 -0.182
H 4.854 1.253 -0.471
N 2.850 1.584 -0.066
C -0.182 -2.228 -0.254
H -3.553 -2.360 0.088
O -2.794 -4.646 -1.311
N -2.187 -4.992 1.043
H 0.659 -2.876 -0.459
H -0.974 4.283 1.069
C -1.909 2.389 0.677

### Cc1oc(CN)cc1C(N)=O, C7H10N2O2

Rotational constants (GHz): 2.138, 0.681, 0.541

21
Cc1oc(CN)cc1C(N)=O C7H10N2O2
H -0.345 0.624 3.212
C 1.008 0.428 -0.428
H 3.011 1.021 -0.199
C 0.553 0.246 0.845
H 1.147 0.680 4.061
H 2.202 1.697 -1.635
C 2.314 0.816 -1.004
H -3.154 -0.638 -0.693
N 0.638 0.429 3.232
C -2.330 -0.488 -1.388
C 1.357 0.422 2.069
O -0.001 0.197 -1.310
H -1.520 -0.385 1.517
H -1.468 -1.527 -2.913
H -2.597 0.356 -2.024
H 2.710 0.008 -1.620
C -0.833 -0.128 0.728
H -1.938 -2.467 -1.681
C -1.118 -0.146 -0.595
N -2.209 -1.669 -2.240
O 2.572 0.524 2.067

### OB(O)/C=C\OCC(F)(F)F, C4H6BF3O3

Rotational constants (GHz): 2.622, 0.484, 0.461

17
OB(O)/C=C\OCC(F)(F)F C4H6BF3O3
H 0.226 4.361 0.199
O -0.542 2.252 1.004
H 1.505 -0.812 -0.932
H -0.687 1.317 1.171
O 0.742 3.721 -0.296
B 0.416 2.446 0.054
H 1.888 1.508 -1.435
C -1.259 -2.227 -0.262
O 0.129 -0.443 0.572
F -0.996 -1.977 -1.546
C 1.163 1.284 -0.664
C 0.989 -0.014 -0.413
F -2.379 -1.582 0.055
C -0.107 -1.824 0.634
H -0.375 -2.072 1.657
F -1.485 -3.538 -0.136
H 0.772 -2.399 0.338